**Conformers (computed, gas phase, atoms numbered as in the SMILES, hydrogens last, from a machine-learned potential, ±0.1 kcal/mol)**

**O=C[C@@H]1CC[C@H]1CCO**

| conformer | shape | energy above the lowest (kcal/mol) |
| --- | --- | --- |
| 1 | O1-C2-C3-C4 127°; C5-C6-C7-C8 -176°; C6-C7-C8-O9 -63°; C7-C8-O9-H21 80°; hydrogen bond O9-H···O1 1.95 Å | 0.00 |
| 2 | O1-C2-C3-C4 55°; C5-C6-C7-C8 178°; C6-C7-C8-O9 -63°; C7-C8-O9-H21 175° | 1.87 |
| 3 | O1-C2-C3-C4 113°; C5-C6-C7-C8 174°; C6-C7-C8-O9 -178°; C7-C8-O9-H21 -178° | 2.68 |
| 4 | O1-C2-C3-C4 -133°; C5-C6-C7-C8 -68°; C6-C7-C8-O9 -62°; C7-C8-O9-H21 -179° | 2.71 |
| 5 | O1-C2-C3-C4 53°; C5-C6-C7-C8 -69°; C6-C7-C8-O9 179°; C7-C8-O9-H21 180° | 3.90 |

**O=C[C@@H]1CC[C@H]1OC(F)(F)F**

| conformer | shape | energy above the lowest (kcal/mol) |
| --- | --- | --- |
| 1 | O1-C2-C3-C4 50°; C5-C6-O7-C8 -174°; C6-O7-C8-F9 63° | 0.00 |
| 2 | O1-C2-C3-C4 95°; C5-C6-O7-C8 -86°; C6-O7-C8-F9 -63° | 0.22 |
| 3 | O1-C2-C3-C4 -5°; C5-C6-O7-C8 -85°; C6-O7-C8-F9 -63° | 0.33 |
| 4 | O1-C2-C3-C4 45°; C5-C6-O7-C8 84°; C6-O7-C8-F9 -52° | 2.42 |
| 5 | O1-C2-C3-C4 42°; C5-C6-O7-C8 28°; C6-O7-C8-F9 53° | 2.43 |

**O=C[C@@H]1CC[C@@H]1[SiH3]**

| conformer | shape | energy above the lowest (kcal/mol) |
| --- | --- | --- |
| 1 | O1-C2-C3-C4 104° | 0.00 |
| 2 | O1-C2-C3-C4 40° | 1.68 |

**O=C[C@@H]1CC[C@H]1[SiH3]**

| conformer | shape | energy above the lowest (kcal/mol) |
| --- | --- | --- |
| 1 | O1-C2-C3-C4 103° | 0.00 |
| 2 | O1-C2-C3-C4 106° | 0.14 |

**O=C[C@@H]1CC[C@@H]1c1ccc(C(F)(F)F)cc1**

| conformer | shape | energy above the lowest (kcal/mol) |
| --- | --- | --- |
| 1 | O1-C2-C3-C4 1°; C5-C6-C7-C8 -27°; C9-C10-C11-F12 -104° | 0.00 |
| 2 | O1-C2-C3-C4 -9°; C5-C6-C7-C8 -45°; C9-C10-C11-F12 23° | 0.86 |
| 3 | O1-C2-C3-C4 -141°; C5-C6-C7-C8 -10°; C9-C10-C11-F12 37° | 1.73 |

**O=C[C@@H]1CC[C@H]1c1ccc(C(F)(F)F)cc1**

| conformer | shape | energy above the lowest (kcal/mol) |
| --- | --- | --- |
| 1 | O1-C2-C3-C4 0°; C5-C6-C7-C8 -130°; C9-C10-C11-F12 91° | 0.00 |
| 2 | O1-C2-C3-C4 51°; C5-C6-C7-C8 46°; C9-C10-C11-F12 87° | 0.48 |
| 3 | O1-C2-C3-C4 102°; C5-C6-C7-C8 29°; C9-C10-C11-F12 -32° | 1.05 |
| 4 | O1-C2-C3-C4 -4°; C5-C6-C7-C8 36°; C9-C10-C11-F12 140° | 1.28 |